Proton affinities of C=CC(NC=CF)c1ccncc1 (computed, gas phase, 298.15 K, ±0.6 kcal/mol)

ion formed	atom	proton affinity (kcal/mol)
C=CC(NC=CF)c1cc[nH+]cc1	N	228.2
C=CC([NH2+]C=CF)c1ccncc1	N	213.1